# Calculated isomers (isolated molecules, 298.15 K)

## C8H18NOP (±0.9 kJ/mol)

isomer: relative enthalpy (kJ/mol)
COCCN(C)/C=C/P(C)C: 0
COCCN(C)/C=C\P(C)C: 16

## C11H11FS (±1 kJ/mol)

C=C[C@H](F)S/C=C/c1ccccc1: 0
C=C[C@H](F)S/C=C\c1ccccc1: 3

## C17H22O (±1.2 kJ/mol)

CCc1cccc(C#C[C@H]2CCCC[C@@H]2OC)c1: 0
CCc1cccc(C#C[C@H]2CCCC[C@H]2OC)c1: 0

## C15H20ClN3O4S (±1.4 kJ/mol)

CC(=O)Nc1c(Cl)cccc1C(=O)N[C@H]1CCC[C@@H](S(N)(=O)=O)C1: 0
CC(=O)Nc1c(Cl)cccc1C(=O)N[C@H]1CCC[C@H](S(N)(=O)=O)C1: 9

## C20H26N2OS (±1.4 kJ/mol)

NNc1ccc(CCO)cc1CCC[C@H]1C[C@H]1Sc1ccccc1: 0
NNc1ccc(CCO)cc1CCC[C@H]1C[C@@H]1Sc1ccccc1: 4

## C11H16O2 (±1 kJ/mol)

C=CC[C@H]1CCC=C[C@H]1OC(C)=O: 0
C=CC[C@H]1CCC=C[C@@H]1OC(C)=O: 1

## C10H20N2 (±2 kJ/mol)

CC(C)(C)[C@]12CCN[C@H]1CCN2: 0
C1CC[C@H]2NCCC[C@@H]2CNC1: 33
CN(C)N1CCC(C2CC2)CC1: 222

## C6H4FNO (±1.7 kJ/mol)

O=Cc1cccnc1F: 0
O=Cc1cncc(F)c1: 29
N#CCc1ccc(F)o1: 90
CC#Cc1cc(F)on1: 290
C#CCc1cc(F)no1: 302